Computed bond strengths of COC(=O)C1CCCCC1C=O (gas phase, 298.15 K, from a machine-learned potential, ±0.5 kcal/mol):

| bond | radicals formed | bond dissociation enthalpy (kcal/mol) |
| --- | --- | --- |
| C-O | [CH3] + [O]C(=O)C1CCCCC1C=O | 88.3 |
| C-O | C[O] + O=[C]C1CCCCC1C=O | 101.3 |
| C-C | CO[C]=O + O=CC1[CH]CCCC1 | 93.9 |
| C-C | COC(=O)C1[CH]CCCC1 + [CH]=O | 84.2 |
| C-H | [CH2]OC(=O)C1CCCCC1C=O + [H] | 99.5 |
| C-H | COC(=O)[C]1CCCCC1C=O + [H] | 92.8 |
| C-H | COC(=O)C1[CH]CCCC1C=O + [H] | 100.5 |
| C-H | COC(=O)C1C[CH]CCC1C=O + [H] | 99.3 |
| C-H | COC(=O)C1CC[CH]CC1C=O + [H] | 100.6 |
| C-H | COC(=O)C1CCC[CH]C1C=O + [H] | 100.6 |
| C-H | COC(=O)C1CCCC[C]1C=O + [H] | 88.9 |
| C-H | COC(=O)C1CCCCC1[C]=O + [H] | 89.9 |